Computed isomers (gas phase, 298.15 K)

**C11H6N2O2 (±0.03 eV)**

isomer: relative enthalpy (eV)
- N#Cc1ccc2ccc(C(=O)O)cc2n1: 0.000
- C#Cc1ccc2ccc([N+](=O)[O-])cc2n1: 4.728

**C14H23N3O (±0.03 eV)**

- CC(C)c1ccccc1CN[C@@H]1NCC[C@@H](O)N1: 0.000
- C=C[C@@H]1Cc2c(nc(C)n2CC)CCN1CCO: 0.819
- CC[C@@H]1CN[C@H]2C[C@@H](OCc3cn[nH]c3)C[C@H]2C1: 0.834
- CCO[C@@H]1C[C@@H]2CC[C@@H]2C[C@@H]1CCn1cncn1: 1.073
- CN(C)c1cnnc(OCC2CCCCCC2)c1: 1.382

**C5H8N3P (±0.018 eV)**

- CP(C)c1ncncn1: 0.000
- CP(C)c1nccnn1: 1.172
- CP(C)c1cncnn1: 1.181
- CP(C)c1cnncn1: 1.191
- CP(C)c1ccnnn1: 1.848

**C5H7N3O (±0.008 eV)**

- N#CCCC(=O)/N=C\N: 0.000
- N#CCCC(=O)/N=C/N: 0.044